Distorted molecules, computed forces (eV/Å, ±0.009) and positions (Å). Atoms in the order of the SMILES, hydrogens last

**NC(=O)[C@H]1C=CCC[C@H]1F**

Energy above the relaxed shape: 1.267 eV

20
forces, positions
N -0.510 2.743 -11.048 1.564 -2.269 0.585
C -0.740 1.453 3.572 1.096 -1.342 1.324
O -0.633 0.906 1.698 1.105 -1.569 2.517
C 0.046 -0.191 -0.300 0.616 0.003 0.786
C -0.021 -0.062 0.034 1.144 0.374 -0.573
C 0.001 0.005 -0.032 0.383 0.899 -1.537
C -0.011 0.000 0.000 -1.077 1.190 -1.368
C -0.002 0.010 0.019 -1.482 1.205 0.102
C 0.007 -0.032 0.003 -0.908 0.009 0.825
F 0.023 -0.013 0.002 -1.372 -1.144 0.176
H 0.292 -4.153 1.844 1.645 -3.184 0.717
H 1.476 -0.589 4.204 1.241 -2.109 -0.565
H 0.026 -0.080 0.015 0.956 0.729 1.528
H 0.027 0.004 -0.002 2.198 0.210 -0.752
H -0.002 0.001 -0.004 0.835 1.133 -2.493
H 0.002 0.004 -0.001 -1.659 0.437 -1.904
H 0.005 0.001 -0.001 -1.317 2.149 -1.829
H 0.017 -0.002 0.000 -2.567 1.208 0.206
H -0.003 -0.003 -0.004 -1.099 2.106 0.588
H 0.000 -0.005 -0.002 -1.248 -0.060 1.857

**CN(C)[C@H]1CC[C@@H](C(N)=O)C1=O**

Energy above the relaxed shape: 11.477 eV

26
forces, positions
C -0.322 8.137 -4.742 -2.488 -0.184 -1.476
N -1.194 -6.897 2.022 -1.121 -0.292 -1.410
C 8.313 1.270 14.213 -0.410 0.538 -2.219
C -0.413 4.308 -1.676 -0.708 -0.884 -0.056
C -5.846 0.763 -5.452 0.697 -1.658 0.088
C -2.222 -6.510 -5.138 1.192 -1.409 1.456
C -1.815 19.218 6.892 0.933 -0.197 1.611
C 5.718 -16.667 -5.305 2.055 0.899 1.431
N -0.637 16.991 -0.270 1.760 2.024 1.531
O -4.427 2.545 2.769 3.226 0.409 0.880
C 6.730 -9.860 0.756 -0.606 0.473 0.780
O -2.952 6.229 0.196 -0.978 1.522 0.894
H 1.115 -1.017 -0.414 -2.916 0.853 -1.036
H -3.352 -5.091 3.108 -3.113 -0.730 -1.007
H 0.969 -0.938 1.524 -2.901 0.012 -2.554
H -1.511 0.055 -1.129 0.709 0.319 -2.092
H -4.630 1.975 -11.509 -0.752 0.720 -3.013
H 0.416 0.230 -1.797 -0.463 1.489 -1.548
H -0.410 -0.962 -0.160 -1.574 -1.340 0.377
H 1.323 0.049 1.181 1.123 -1.255 -0.851
H 1.068 -0.955 1.048 0.251 -2.572 -0.329
H -3.661 -4.032 4.022 0.626 -1.948 2.005
H 8.748 -2.939 0.381 1.980 -1.875 1.312
H 0.356 -1.675 -2.222 0.634 0.225 2.745
H -1.686 -2.527 1.177 2.507 2.777 1.169
H 0.323 -1.699 0.521 0.866 2.545 1.528